## Computed isomers (gas phase, 298.15 K)

### C8H9ClN2O (±0.5 kcal/mol)

isomer                  relative enthalpy (kcal/mol)
CC(=O)Nc1ccc(N)c(Cl)c1  0.0
CC(=O)Nc1cccnc1CCl      4.5
CCc1cc(C(C)=O)nc(Cl)n1  13.0
CC(=O)Cc1nccc(CCl)n1    16.3
C=Cc1c(Cl)ccc(N)c1NO    63.4

### C11H19N7O2 (±0.3 kcal/mol)

isomer                                     relative enthalpy (kcal/mol)
CCn1nnnc1CNC[C@@]1(NC(C)=O)C[C@@H]1C(N)=O  0.0
CCn1nnnc1CNC[C@@]1(NC(C)=O)C[C@H]1C(N)=O   2.2

### C8H17NO2 (±0.2 kcal/mol)

isomer            relative enthalpy (kcal/mol)
CCC/C(=N\CCOC)OC  0.0
CCC/C(=N/CCOC)OC  5.5

### C14H20O5S (±0.3 kcal/mol)

isomer                                             relative enthalpy (kcal/mol)
C#CS[C@@H]1O[C@@H](C(=O)CO)C[C@H]2CCOC[C@]21CCO    0.0
C#CS[C@@H]1O[C@@H](C(=O)CO)C[C@H]2CCOC[C@@]21CCO   2.1
C#CS[C@@H]1O[C@@H](C(=O)CO)C[C@@H]2CCOC[C@@]21CCO  5.0
C#CS[C@@H]1O[C@@H](C(=O)CO)C[C@@H]2CCOC[C@]21CCO   5.7

### C12H15NO (±0.2 kcal/mol)

isomer                  relative enthalpy (kcal/mol)
NC(=O)C/C=C/CCc1ccccc1  0.0
NC(=O)C/C=C\CCc1ccccc1  0.9

### C4H6F3NO3S (±0.2 kcal/mol)

isomer                           relative enthalpy (kcal/mol)
C[S@@](=O)[C@@H](COC(F)(F)F)N=O  0.0
C[S@@](=O)[C@H](COC(F)(F)F)N=O   0.5

### C12H22 (±0.2 kcal/mol)

isomer                     relative enthalpy (kcal/mol)
C1CC[C@H]2CCCCC[C@H]2CC1   0.0
C1CC[C@H]2CCCCC[C@@H]2CC1  0.7

### C9H16ClN3O3S (±0.3 kcal/mol)

isomer                                 relative enthalpy (kcal/mol)
NCN[C@@]1(C(=O)CC(=O)Cl)CNCS[C@@H]1CO  0.0
NCN[C@@]1(C(=O)CC(=O)Cl)CNCS[C@H]1CO   1.8